**Bonds broken and formed (calculated, gas phase, 298.15 K, bond dissociation enthalpies in kJ/mol, ±2 kJ/mol)**

c1ncc2c(n1)SC2 + chlorine (ClCl) → hydrogen chloride (Cl) + Clc1ncc2c(n1)SC2: ΔH -123 kJ/mol
  broken: H-C in c1ncc2c(n1)SC2 455, Cl-Cl in chlorine (ClCl) 242
  formed: H-Cl in hydrogen chloride (Cl) 431, C-Cl in Clc1ncc2c(n1)SC2 389

C=COCc1ccco1 + chloromethane (CCl) → 2-methylfuran (Cc1ccco1) + C=COCCl: ΔH -15 kJ/mol
  broken: C-C in C=COCc1ccco1 453, C-Cl in chloromethane (CCl) 350
  formed: C-C in 2-methylfuran (Cc1ccco1) 472, C-Cl in C=COCCl 346